## Bond dissociation enthalpies, calculated (gas phase, 298.15 K, some bonds left out, machine-learned potential, ±0.02 eV)

### NCCOC(=O)CS

| bond | radicals formed | bond dissociation enthalpy (eV) |
| --- | --- | --- |
| C-S | [CH2]C(=O)OCCN + [SH] (sulfanyl radical) | 3.008 |
| C-C | [CH2]N + [CH2]OC(=O)CS | 3.616 |
| C-H | NCCOC(=O)[CH]S + [H] (hydrogen atom) | 3.652 |
| C-C | NCCO[C]=O + [CH2]S | 3.699 |
| C-N | [NH2] (amino radical) + [CH2]COC(=O)CS | 3.779 |
| S-H | NCCOC(=O)C[S] + [H] (hydrogen atom) | 3.797 |
| C-O | [CH2]CN + [O]C(=O)CS | 3.936 |
| C-H | N[CH]COC(=O)CS + [H] (hydrogen atom) | 3.973 |
| C-H | NC[CH]OC(=O)CS + [H] (hydrogen atom) | 4.288 |
| C-O | NCC[O] + O=[C]CS | 4.306 |
| N-H | [NH]CCOC(=O)CS + [H] (hydrogen atom) | 4.387 |

### O=[N+]([O-])c1ccc(COC(=S)C[SiH3])cc1

| bond | radicals formed | bond dissociation enthalpy (eV) |
| --- | --- | --- |
| C-O | [CH2]c1ccc([N+](=O)[O-])cc1 + [O]C(=S)C[SiH3] | 2.204 |
| C-Si | [CH2]C(=S)OCc1ccc([N+](=O)[O-])cc1 + [SiH3] | 3.366 |
| C-H | O=[N+]([O-])c1ccc([CH]OC(=S)C[SiH3])cc1 + [H] (hydrogen atom) | 3.707 |
| C-C | O=[N+]([O-])c1ccc(CO[C]=S)cc1 + [CH2][SiH3] | 3.890 |
| C-H | O=[N+]([O-])c1ccc(COC(=S)[CH][SiH3])cc1 + [H] (hydrogen atom) | 3.922 |
| Si-H | O=[N+]([O-])c1ccc(COC(=S)C[SiH2])cc1 + [H] (hydrogen atom) | 3.998 |
| C-O | [O]Cc1ccc([N+](=O)[O-])cc1 + [SiH3]C[C]=S | 4.090 |
| C-C | O=[N+]([O-])c1cc[c]cc1 + [CH2]OC(=S)C[SiH3] | 4.444 |
| C-H | O=[N+]([O-])c1c[c]c(COC(=S)C[SiH3])cc1 + [H] (hydrogen atom) | 4.946 |
| C-H | O=[N+]([O-])c1[c]cc(COC(=S)C[SiH3])cc1 + [H] (hydrogen atom) | 5.014 |

### COC(=O)c1ccncc1CN

| bond | radicals formed | bond dissociation enthalpy (eV) |
| --- | --- | --- |
| C-N | [CH2]c1cnccc1C(=O)OC + [NH2] (amino radical) | 3.205 |
| C-H | COC(=O)c1ccncc1[CH]N + [H] (hydrogen atom) | 3.445 |
| C-O | [CH3] (methyl radical) + NCc1cnccc1C([O])=O | 3.839 |
| C-C | COC(=O)c1[c]cncc1 + [CH2]N | 4.183 |
| C-H | [CH2]OC(=O)c1ccncc1CN + [H] (hydrogen atom) | 4.316 |
| C-O | C[O] (methoxy radical) + NCc1cnccc1[C]=O | 4.367 |
| N-H | COC(=O)c1ccncc1C[NH] + [H] (hydrogen atom) | 4.389 |
| C-C | CO[C]=O + NCc1[c]ccnc1 | 4.564 |
| C-H | COC(=O)c1ccn[c]c1CN + [H] (hydrogen atom) | 4.661 |
| C-H | COC(=O)c1c[c]ncc1CN + [H] (hydrogen atom) | 4.682 |
| C-H | COC(=O)c1[c]cncc1CN + [H] (hydrogen atom) | 4.932 |

### CC(=CB(O)O)[N+](=O)[O-]

| bond | radicals formed | bond dissociation enthalpy (eV) |
| --- | --- | --- |
| C-N | C[C]=CB(O)O + O=[N+][O-] | 2.918 |
| C-H | [CH2]C(=CB(O)O)[N+](=O)[O-] + [H] (hydrogen atom) | 3.815 |
| C-H | CC(=[C]B(O)O)[N+](=O)[O-] + [H] (hydrogen atom) | 4.538 |
| C-C | [CH3] (methyl radical) + O=[N+]([O-])[C]=CB(O)O | 4.557 |
| O-H | CC(=CB([O])O)[N+](=O)[O-] + [H] (hydrogen atom) | 5.062 |
| C-B | [CH]=C(C)[N+](=O)[O-] + O[B]O | 5.131 |

### OCCc1nnc(Cl)[nH]1

| bond | radicals formed | bond dissociation enthalpy (eV) |
| --- | --- | --- |
| C-C | [CH2]O + [CH2]c1nnc(Cl)[nH]1 | 3.464 |
| C-H | OC[CH]c1nnc(Cl)[nH]1 + [H] (hydrogen atom) | 3.942 |
| C-H | O[CH]Cc1nnc(Cl)[nH]1 + [H] (hydrogen atom) | 4.140 |
| C-O | [OH] (hydroxyl radical) + [CH2]Cc1nnc(Cl)[nH]1 | 4.226 |
| N-H | OCCC1=NN=C(Cl)[N]1 + [H] (hydrogen atom) | 4.234 |
| C-Cl | OCCc1nn[c][nH]1 + [Cl] (chlorine atom) | 4.308 |
| O-H | [O]CCc1nnc(Cl)[nH]1 + [H] (hydrogen atom) | 4.615 |
| C-C | [CH2]CO + Clc1nn[c][nH]1 | 5.004 |

### CC(=O)NCC(C)C1(C)CC(Br)Cc2ncnnc21

| bond | radicals formed | bond dissociation enthalpy (eV) |
| --- | --- | --- |
| C-Br | CC(=O)NCC(C)C1(C)C[CH]Cc2ncnnc21 + [Br] (bromine atom) | 3.052 |
| C-C | CC(=O)NCC(C)[C]1CC(Br)Cc2ncnnc21 + [CH3] (methyl radical) | 3.132 |
| C-C | C[CH]CNC(C)=O + C[C]1CC(Br)Cc2ncnnc21 | 3.248 |
| C-C | [CH2]NC(C)=O + C[CH]C1(C)CC(Br)Cc2ncnnc21 | 3.639 |
| C-C | CC(=O)NC[CH]C1(C)CC(Br)Cc2ncnnc21 + [CH3] (methyl radical) | 3.807 |
| C-H | CC(=O)NCC(C)C1(C)CC(Br)[CH]c2ncnnc21 + [H] (hydrogen atom) | 3.868 |
| C-C | [CH3] (methyl radical) + CC(CN[C]=O)C1(C)CC(Br)Cc2ncnnc21 | 3.922 |
| C-H | CC(=O)N[CH]C(C)C1(C)CC(Br)Cc2ncnnc21 + [H] (hydrogen atom) | 4.068 |
| C-H | CC(=O)NCC(C)C1(C)[CH]C(Br)Cc2ncnnc21 + [H] (hydrogen atom) | 4.188 |
| C-H | CC(=O)NCC(C)C1(C)C[C](Br)Cc2ncnnc21 + [H] (hydrogen atom) | 4.201 |
| C-H | C[C](CNC(C)=O)C1(C)CC(Br)Cc2ncnnc21 + [H] (hydrogen atom) | 4.249 |
| C-H | [CH2]C(=O)NCC(C)C1(C)CC(Br)Cc2ncnnc21 + [H] (hydrogen atom) | 4.267 |
| C-N | CC([NH])=O + [CH2]C(C)C1(C)CC(Br)Cc2ncnnc21 | 4.277 |
| C-N | C[C]=O (acetyl radical) + CC(C[NH])C1(C)CC(Br)Cc2ncnnc21 | 4.313 |
| C-H | [CH2]C1(C(C)CNC(C)=O)CC(Br)Cc2ncnnc21 + [H] (hydrogen atom) | 4.380 |
| C-H | [CH2]C(CNC(C)=O)C1(C)CC(Br)Cc2ncnnc21 + [H] (hydrogen atom) | 4.406 |
| C-H | CC(=O)NCC(C)C1(C)CC(Br)Cc2n[c]nnc21 + [H] (hydrogen atom) | 4.766 |

### C=CC(=C)[N+](=O)[O-]

| bond | radicals formed | bond dissociation enthalpy (eV) |
| --- | --- | --- |
| C-N | C=[C]C=C + O=[N+][O-] | 2.562 |
| C-H | C=[C]C(=C)[N+](=O)[O-] + [H] (hydrogen atom) | 4.419 |
| C-H | [CH]=CC(=C)[N+](=O)[O-] + [H] (hydrogen atom) | 4.844 |
| C-H | [CH]=C(C=C)[N+](=O)[O-] + [H] (hydrogen atom) | 4.932 |
| C-C | [CH]=C (vinyl radical) + C=[C][N+](=O)[O-] | 5.161 |